## Computed electron affinities of radicals (gas phase, 298.15 K, machine-learned potential, ±0.5 kcal/mol)

radical	anion	electron affinity (kcal/mol)
[CH2]C(=O)ON1CCC(OC(C)=O)C1	[CH2-]C(=O)ON1CCC(OC(C)=O)C1	44.1
COC(=O)CC=C[CH]C=O	COC(=O)CC=C[CH-]C=O	46.6
[CH2]C(=O)OC1CCN(OC(C)=O)C1	[CH2-]C(=O)OC1CCN(OC(C)=O)C1	47.1
CN(CCCl)C(=O)[CH]C1CO1	CN(CCCl)C(=O)[CH-]C1CO1	47.4
COC(=O)[CH]C=CCC=O	COC(=O)[CH-]C=CCC=O	47.6
O=[N+]([O-])CC=C[S]	O=[N+]([O-])CC=C[S-]	64.7
O=C([CH]C(F)(F)F)OCCc1ccccc1	O=C([CH-]C(F)(F)F)OCCc1ccccc1	65.8
FC1=CC(c2ccccc2)=N[N]1	Fc1cc(-c2ccccc2)n[n-]1	72.0